## Vibrations (calculated, gas phase, harmonic)

### C=C/C=N/COC, C5H9NO

Frequencies (harmonic, cm-1): 96, 119, 139, 186, 212, 272, 349, 426, 488, 663, 667, 922, 947, 966, 991, 1026, 1034, 1089, 1156, 1187, 1211, 1231, 1305, 1334, 1348, 1403, 1460, 1477, 1497, 1503, 1520, 1658, 1704, 3011, 3023, 3066, 3072, 3096, 3144, 3149, 3189, 3246
Zero-point energy: 85.2 kcal/mol
Entropy at 298.15 K (vibrations below 60 cm^-1 counted as 60): 365.9 J/(mol K)
Rotational constants (GHz): 5.915, 1.338, 1.164

### CO[C@](O)(CBr)CC#N, C5H8BrNO2

Frequencies (harmonic, cm-1): 59, 81, 100, 135, 172, 208, 273, 285, 371, 376, 397, 441, 461, 589, 614, 721, 787, 866, 899, 964, 1052, 1069, 1113, 1165, 1188, 1209, 1250, 1276, 1301, 1343, 1397, 1469, 1471, 1480, 1514, 1521, 2304, 3032, 3085, 3108, 3112, 3134, 3160, 3189, 3750
Zero-point energy: 82.2 kcal/mol
Entropy at 298.15 K (vibrations below 60 cm^-1 counted as 60): 424.4 J/(mol K)
Rotational constants (GHz): 1.874, 0.644, 0.576

### N#CC/C=N/CCN, C5H9N3

Frequencies (harmonic, cm-1): 24, 78, 103, 172, 218, 263, 306, 358, 387, 453, 517, 582, 836, 866, 881, 913, 948, 994, 1049, 1085, 1120, 1139, 1193, 1237, 1260, 1312, 1348, 1372, 1399, 1426, 1466, 1497, 1508, 1660, 1726, 2300, 3005, 3013, 3047, 3063, 3092, 3094, 3131, 3512, 3598
Zero-point energy: 89.4 kcal/mol
Entropy at 298.15 K (vibrations below 60 cm^-1 counted as 60): 391.6 J/(mol K)
Rotational constants (GHz): 3.744, 1.047, 0.856

### N#CC/C=N\CCN, C5H9N3

Frequencies (harmonic, cm-1): 37, 96, 126, 162, 237, 272, 298, 358, 405, 506, 555, 605, 792, 845, 888, 919, 971, 1000, 1002, 1048, 1114, 1130, 1196, 1236, 1265, 1303, 1352, 1377, 1416, 1424, 1466, 1504, 1518, 1658, 1708, 2301, 3018, 3033, 3055, 3095, 3097, 3103, 3123, 3508, 3593
Zero-point energy: 89.7 kcal/mol
Entropy at 298.15 K (vibrations below 60 cm^-1 counted as 60): 386.0 J/(mol K)
Rotational constants (GHz): 4.458, 1.005, 0.899

### CC(C)n1nnc(Br)n1, C4H7BrN4

Frequencies (harmonic, cm-1): 39, 91, 135, 220, 240, 255, 293, 339, 382, 442, 505, 682, 719, 730, 914, 946, 969, 1030, 1060, 1106, 1169, 1202, 1213, 1262, 1330, 1363, 1383, 1406, 1412, 1426, 1458, 1492, 1498, 1507, 1522, 3051, 3053, 3102, 3136, 3138, 3139, 3144
Zero-point energy: 76.5 kcal/mol
Entropy at 298.15 K (vibrations below 60 cm^-1 counted as 60): 399.2 J/(mol K)
Rotational constants (GHz): 3.055, 0.529, 0.499

### c1ccc2c(Cc3ccncn3)[nH]cc2c1, C13H11N3

Frequencies (harmonic, cm-1): 27, 41, 79, 135, 182, 212, 221, 303, 331, 372, 431, 453, 492, 547, 567, 577, 601, 644, 683, 689, 722, 734, 756, 760, 765, 809, 840, 844, 879, 907, 936, 958, 980, 983, 1007, 1011, 1022, 1054, 1100, 1122, 1158, 1166, 1182, 1186, 1229, 1252, 1261, 1269, 1331, 1349, 1357, 1400, 1412, 1423, 1461, 1477, 1495, 1508, 1525, 1578, 1588, 1603, 1633, 1679, 3024, 3109, 3170, 3178, 3180, 3188, 3191, 3203, 3210, 3273, 3607
Zero-point energy: 135.3 kcal/mol
Entropy at 298.15 K (vibrations below 60 cm^-1 counted as 60): 455.7 J/(mol K)
Rotational constants (GHz): 1.470, 0.285, 0.257